# Bond lengths and angles (computed, isolated molecules, atoms numbered as in the SMILES, hydrogens last)

## C=CO[C@@H](/C=C\c1ccc(N)cc1)S(C)(=O)=O

{"bond": "C1=C2", "length_angstrom": 1.331}
{"bond": "C2-O3", "length_angstrom": 1.365}
{"bond": "O3-C4", "length_angstrom": 1.416}
{"bond": "C4-C5", "length_angstrom": 1.490}
{"bond": "C5=C6", "length_angstrom": 1.339}
{"bond": "C6-C7", "length_angstrom": 1.468}
{"bond": "C7:C8", "length_angstrom": 1.399}
{"bond": "C8:C9", "length_angstrom": 1.388}
{"bond": "C9:C10", "length_angstrom": 1.396}
{"bond": "C10-N11", "length_angstrom": 1.393}
{"bond": "C10:C12", "length_angstrom": 1.398}
{"bond": "C12:C13", "length_angstrom": 1.385}
{"bond": "C4-S14", "length_angstrom": 1.809}
{"bond": "S14-C15", "length_angstrom": 1.765}
{"bond": "S14=O16", "length_angstrom": 1.435}
{"bond": "S14=O17", "length_angstrom": 1.431}
{"bond": "C13:C7", "length_angstrom": 1.400}

{"angle": "C1-C2-O3", "value_degrees": 128.0}
{"angle": "C2-O3-C4", "value_degrees": 116.1}
{"angle": "O3-C4-C5", "value_degrees": 111.8}
{"angle": "O3-C4-S14", "value_degrees": 105.1}
{"angle": "C5-C4-S14", "value_degrees": 109.6}
{"angle": "C4-C5-C6", "value_degrees": 125.7}
{"angle": "C5-C6-C7", "value_degrees": 127.4}
{"angle": "C6-C7-C8", "value_degrees": 123.0}
{"angle": "C6-C7-C13", "value_degrees": 119.0}
{"angle": "C8-C7-C13", "value_degrees": 117.9}
{"angle": "C7-C8-C9", "value_degrees": 120.9}
{"angle": "C8-C9-C10", "value_degrees": 120.8}
{"angle": "C9-C10-N11", "value_degrees": 120.7}
{"angle": "C9-C10-C12", "value_degrees": 118.6}

## C[C@@H](c1c(F)c(C=O)c([N+](=O)[O-])n1C)[C@@H](O)Sc1cccc(Cl)c1

{"bond": "C1-C2", "length_angstrom": 1.531}
{"bond": "C2-C3", "length_angstrom": 1.495}
{"bond": "C3:C4", "length_angstrom": 1.378}
{"bond": "C4-F5", "length_angstrom": 1.328}
{"bond": "C4:C6", "length_angstrom": 1.405}
{"bond": "C6-C7", "length_angstrom": 1.472}
{"bond": "C7=O8", "length_angstrom": 1.212}
{"bond": "C6:C9", "length_angstrom": 1.392}
{"bond": "C9-N10", "length_angstrom": 1.428}
{"bond": "N10=O11", "length_angstrom": 1.229}
{"bond": "N10-O12", "length_angstrom": 1.225}
{"bond": "C9:N13", "length_angstrom": 1.363}
{"bond": "N13-C14", "length_angstrom": 1.460}
{"bond": "C2-C15", "length_angstrom": 1.529}
{"bond": "C15-O16", "length_angstrom": 1.403}
{"bond": "C15-S17", "length_angstrom": 1.840}
{"bond": "S17-C18", "length_angstrom": 1.771}
{"bond": "C18:C19", "length_angstrom": 1.396}
{"bond": "C19:C20", "length_angstrom": 1.388}
{"bond": "C20:C21", "length_angstrom": 1.391}
{"bond": "C21:C22", "length_angstrom": 1.387}
{"bond": "C22-Cl23", "length_angstrom": 1.730}
{"bond": "C22:C24", "length_angstrom": 1.390}
{"bond": "N13:C3", "length_angstrom": 1.376}
{"bond": "C24:C18", "length_angstrom": 1.393}

{"angle": "C1-C2-C3", "value_degrees": 111.4}
{"angle": "C1-C2-C15", "value_degrees": 111.0}
{"angle": "C3-C2-C15", "value_degrees": 109.6}
{"angle": "C2-C3-C4", "value_degrees": 128.2}
{"angle": "C2-C3-N13", "value_degrees": 125.1}
{"angle": "C4-C3-N13", "value_degrees": 106.6}
{"angle": "C3-C4-F5", "value_degrees": 123.5}
{"angle": "C3-C4-C6", "value_degrees": 110.6}
{"angle": "F5-C4-C6", "value_degrees": 125.8}
{"angle": "C4-C6-C7", "value_degrees": 127.0}
{"angle": "C4-C6-C9", "value_degrees": 103.7}
{"angle": "C7-C6-C9", "value_degrees": 128.9}
{"angle": "C6-C7-O8", "value_degrees": 122.3}
{"angle": "C6-C9-N10", "value_degrees": 127.0}

## C[C@@H](c1c(F)c(C=O)c([N+](=O)[O-])n1C)[C@H](O)Sc1cccc(Cl)c1

{"bond": "C1-C2", "length_angstrom": 1.531}
{"bond": "C2-C3", "length_angstrom": 1.499}
{"bond": "C3:C4", "length_angstrom": 1.378}
{"bond": "C4-F5", "length_angstrom": 1.326}
{"bond": "C4:C6", "length_angstrom": 1.403}
{"bond": "C6-C7", "length_angstrom": 1.471}
{"bond": "C7=O8", "length_angstrom": 1.212}
{"bond": "C6:C9", "length_angstrom": 1.392}
{"bond": "C9-N10", "length_angstrom": 1.427}
{"bond": "N10=O11", "length_angstrom": 1.226}
{"bond": "N10-O12", "length_angstrom": 1.227}
{"bond": "C9:N13", "length_angstrom": 1.363}
{"bond": "N13-C14", "length_angstrom": 1.463}
{"bond": "C2-C15", "length_angstrom": 1.535}
{"bond": "C15-O16", "length_angstrom": 1.411}
{"bond": "C15-S17", "length_angstrom": 1.821}
{"bond": "S17-C18", "length_angstrom": 1.772}
{"bond": "C18:C19", "length_angstrom": 1.394}
{"bond": "C19:C20", "length_angstrom": 1.390}
{"bond": "C20:C21", "length_angstrom": 1.389}
{"bond": "C21:C22", "length_angstrom": 1.389}
{"bond": "C22-Cl23", "length_angstrom": 1.734}
{"bond": "C22:C24", "length_angstrom": 1.386}
{"bond": "N13:C3", "length_angstrom": 1.379}
{"bond": "C24:C18", "length_angstrom": 1.395}

{"angle": "C1-C2-C3", "value_degrees": 114.0}
{"angle": "C1-C2-C15", "value_degrees": 110.7}
{"angle": "C3-C2-C15", "value_degrees": 116.6}
{"angle": "C2-C3-C4", "value_degrees": 124.4}
{"angle": "C2-C3-N13", "value_degrees": 129.0}
{"angle": "C4-C3-N13", "value_degrees": 106.6}
{"angle": "C3-C4-F5", "value_degrees": 123.4}
{"angle": "C3-C4-C6", "value_degrees": 110.8}
{"angle": "F5-C4-C6", "value_degrees": 125.8}
{"angle": "C4-C6-C7", "value_degrees": 127.0}
{"angle": "C4-C6-C9", "value_degrees": 103.5}
{"angle": "C7-C6-C9", "value_degrees": 129.5}
{"angle": "C6-C7-O8", "value_degrees": 122.1}
{"angle": "C6-C9-N10", "value_degrees": 126.6}

## N#Cc1ncccc1Cl

{"bond": "N1#C2", "length_angstrom": 1.157}
{"bond": "C2-C3", "length_angstrom": 1.441}
{"bond": "C3:N4", "length_angstrom": 1.337}
{"bond": "N4:C5", "length_angstrom": 1.330}
{"bond": "C5:C6", "length_angstrom": 1.392}
{"bond": "C6:C7", "length_angstrom": 1.385}
{"bond": "C7:C8", "length_angstrom": 1.388}
{"bond": "C8-Cl9", "length_angstrom": 1.716}
{"bond": "C8:C3", "length_angstrom": 1.397}

{"angle": "N1-C2-C3", "value_degrees": 179.3}
{"angle": "C2-C3-N4", "value_degrees": 116.6}
{"angle": "C2-C3-C8", "value_degrees": 120.3}
{"angle": "N4-C3-C8", "value_degrees": 123.0}
{"angle": "C3-N4-C5", "value_degrees": 117.6}
{"angle": "N4-C5-C6", "value_degrees": 123.4}
{"angle": "C5-C6-C7", "value_degrees": 118.9}
{"angle": "C6-C7-C8", "value_degrees": 118.2}
{"angle": "C7-C8-Cl9", "value_degrees": 120.5}
{"angle": "C7-C8-C3", "value_degrees": 118.8}
{"angle": "Cl9-C8-C3", "value_degrees": 120.8}

## C[Si](C)(C)[C@@H]1CCCCO1

{"bond": "C1-Si2", "length_angstrom": 1.870}
{"bond": "Si2-C3", "length_angstrom": 1.866}
{"bond": "Si2-C4", "length_angstrom": 1.864}
{"bond": "Si2-C5", "length_angstrom": 1.892}
{"bond": "C5-C6", "length_angstrom": 1.526}
{"bond": "C6-C7", "length_angstrom": 1.526}
{"bond": "C7-C8", "length_angstrom": 1.524}
{"bond": "C8-C9", "length_angstrom": 1.518}
{"bond": "C9-O10", "length_angstrom": 1.418}
{"bond": "O10-C5", "length_angstrom": 1.433}

{"angle": "C1-Si2-C3", "value_degrees": 110.4}
{"angle": "C1-Si2-C4", "value_degrees": 110.4}
{"angle": "C1-Si2-C5", "value_degrees": 108.4}
{"angle": "C3-Si2-C4", "value_degrees": 110.4}
{"angle": "C3-Si2-C5", "value_degrees": 108.8}
{"angle": "C4-Si2-C5", "value_degrees": 108.4}
{"angle": "Si2-C5-C6", "value_degrees": 114.7}
{"angle": "Si2-C5-O10", "value_degrees": 106.1}
{"angle": "C6-C5-O10", "value_degrees": 110.8}
{"angle": "C5-C6-C7", "value_degrees": 110.8}
{"angle": "C6-C7-C8", "value_degrees": 109.8}
{"angle": "C7-C8-C9", "value_degrees": 109.9}
{"angle": "C8-C9-O10", "value_degrees": 111.6}
{"angle": "C9-O10-C5", "value_degrees": 112.0}

## NC(=O)c1cccc(Oc2cncnc2)n1

{"bond": "N1-C2", "length_angstrom": 1.349}
{"bond": "C2=O3", "length_angstrom": 1.217}
{"bond": "C2-C4", "length_angstrom": 1.505}
{"bond": "C4:C5", "length_angstrom": 1.381}
{"bond": "C5:C6", "length_angstrom": 1.396}
{"bond": "C6:C7", "length_angstrom": 1.380}
{"bond": "C7:C8", "length_angstrom": 1.397}
{"bond": "C8-O9", "length_angstrom": 1.366}
{"bond": "O9-C10", "length_angstrom": 1.377}
{"bond": "C10:C11", "length_angstrom": 1.382}
{"bond": "C11:N12", "length_angstrom": 1.335}
{"bond": "N12:C13", "length_angstrom": 1.330}
{"bond": "C13:N14", "length_angstrom": 1.336}
{"bond": "N14:C15", "length_angstrom": 1.331}
{"bond": "C8:N16", "length_angstrom": 1.312}
{"bond": "N16:C4", "length_angstrom": 1.345}
{"bond": "C15:C10", "length_angstrom": 1.387}

{"angle": "N1-C2-O3", "value_degrees": 124.5}
{"angle": "N1-C2-C4", "value_degrees": 114.3}
{"angle": "O3-C2-C4", "value_degrees": 121.2}
{"angle": "C2-C4-C5", "value_degrees": 119.5}
{"angle": "C2-C4-N16", "value_degrees": 117.1}
{"angle": "C5-C4-N16", "value_degrees": 123.4}
{"angle": "C4-C5-C6", "value_degrees": 117.9}
{"angle": "C5-C6-C7", "value_degrees": 119.5}
{"angle": "C6-C7-C8", "value_degrees": 117.3}
{"angle": "C7-C8-O9", "value_degrees": 116.2}
{"angle": "C7-C8-N16", "value_degrees": 124.5}
{"angle": "O9-C8-N16", "value_degrees": 119.3}
{"angle": "C8-O9-C10", "value_degrees": 118.0}
{"angle": "O9-C10-C11", "value_degrees": 119.3}